Binding of pairs of molecules (computed, gas phase, best geometry found, against the relaxed molecules far apart, machine-learned potential, ±0.1 kcal/mol)

pair                            binding energy (kcal/mol)  closest contact
CC(=S)CF with C#C               3.0                        H···C 2.97 Å
C=CCCCl with CN(C)C             4.3                        H···N 2.38 Å
CC1=NNCC1 with S                5.1                        N···H 2.22 Å
OCC(O)O with c1cc[nH]c1         5.1                        H···C 2.36 Å
N#C[C@@H](O)CBr with Cc1ccccc1  6.1                        H···C 2.35 Å
N#CCC=S with CO                 6.4                        N···H 2.52 Å
OC/C=C/CF with C1CO1            6.9                        H···O 1.91 Å
N/N=C/CO with NC=O              9.5                        H···O 1.98 Å

14
CC(=S)CF and C#C, binding energy 3.0 kcal/mol
C 1.527 0.312 -0.733
C 0.232 -0.313 -1.126
S -0.649 0.130 -2.413
C -0.271 -1.436 -0.259
F 0.530 -1.619 0.859
H 2.295 -0.454 -0.619
H 1.832 1.051 -1.467
H 1.410 0.783 0.244
H -1.281 -1.218 0.079
H -0.267 -2.365 -0.829
C -1.021 1.024 2.006
C -1.661 1.549 1.132
H -0.452 0.549 2.767
H -2.224 2.008 0.357

25
C=CCCCl and CN(C)C, binding energy 4.3 kcal/mol
C -0.718 2.307 -1.605
C -1.616 1.337 -1.438
C -1.591 0.034 -2.173
C -1.453 -1.173 -1.262
Cl -2.870 -1.333 -0.173
H -0.783 3.233 -1.051
H 0.101 2.202 -2.304
H -2.426 1.476 -0.732
H -2.501 -0.076 -2.766
H -0.744 0.022 -2.864
H -0.576 -1.097 -0.622
H -1.415 -2.093 -1.838
C 0.019 -0.085 1.926
N 1.057 -0.557 1.025
C 1.819 -1.620 1.652
C 1.932 0.540 0.656
H 0.439 0.327 2.857
H -0.649 -0.906 2.179
H -0.565 0.692 1.435
H 1.159 -2.453 1.892
H 2.588 -1.975 0.968
H 2.309 -1.287 2.581
H 2.437 0.980 1.531
H 2.695 0.186 -0.036
H 1.352 1.319 0.165

17
CC1=NNCC1 and S, binding energy 5.1 kcal/mol
C -1.258 1.691 0.629
C -0.545 0.604 -0.091
N 0.468 0.831 -0.841
N 1.001 -0.410 -1.257
C -0.071 -1.415 -1.135
C -0.862 -0.864 0.046
H -0.835 2.656 0.367
H -2.320 1.685 0.383
H -1.174 1.545 1.707
H 1.357 -0.301 -2.195
H 0.351 -2.402 -0.964
H -0.697 -1.439 -2.032
H -1.927 -1.080 -0.002
H -0.476 -1.229 1.002
S 2.491 -0.354 1.912
H 2.223 -0.482 0.599
H 2.274 0.964 1.874